# Geometry and vibrations (computed, gas phase, Å, at the energy minimum)

## CO/C=C/C=N\CC(C)=O, C7H11NO2

21
C7H11NO2
H -1.384 -2.730 -0.988
H -0.131 0.761 1.841
C -0.472 -2.352 -0.543
O 0.520 -3.243 -0.650
H 0.575 3.329 -1.485
H -2.479 -0.734 -0.508
H 2.131 -1.937 -0.595
C -0.421 -1.132 0.020
O 1.463 1.542 0.086
N -1.786 0.867 0.486
C -0.651 1.465 1.190
H -0.227 4.041 -0.067
C 0.350 2.014 0.184
C -0.130 3.144 -0.681
C 1.774 -2.846 -0.110
C -1.615 -0.306 -0.002
H -1.119 2.914 -1.074
H 1.689 -2.675 0.964
H 0.493 -0.742 0.440
H 2.456 -3.666 -0.302
H -1.034 2.286 1.795

Vibrational wavenumbers, cm⁻¹: 36, 58, 77, 120, 127, 149, 210, 264, 294, 336, 354, 390, 502, 524, 583, 616, 689, 808, 854, 901, 947, 969, 980, 994, 1055, 1092, 1169, 1183, 1205, 1223, 1262, 1268, 1318, 1332, 1358, 1396, 1419, 1474, 1478, 1483, 1505, 1511, 1515, 1658, 1686, 1766, 3036, 3042, 3045, 3097, 3098, 3110, 3118, 3166, 3173, 3189, 3228
Zero-point energy: 457.2 kJ/mol
Entropy at 298.15 K (vibrations below 60 cm^-1 counted as 60): 439.8 J/(mol K)
Rotational constants (GHz): 2.292, 0.699, 0.588

## C=C[C@@H](OC(=O)CC(=O)OC)C(F)F, C8H10F2O4

24
C8H10F2O4
O 0.083 -3.333 -0.225
C -0.560 -3.993 -1.326
O 0.195 -1.484 -1.497
H 1.280 2.455 0.320
H -0.747 3.945 0.792
H 0.096 -4.002 -2.191
H -1.484 -3.482 -1.580
H -1.960 3.127 2.732
O 0.219 0.724 0.686
H 0.457 -1.579 1.613
F 0.037 3.373 -1.681
C -0.658 2.913 1.106
O 2.373 0.468 0.059
H -0.758 -5.001 -0.981
C 0.255 2.087 0.261
C -0.139 2.111 -1.210
H -1.252 1.435 2.483
H 0.450 1.419 -1.809
C 1.091 -1.446 0.739
C 1.339 0.010 0.460
C -1.324 2.464 2.165
H 2.039 -1.951 0.905
C 0.409 -2.060 -0.463
F -1.446 1.801 -1.357

Vibrational wavenumbers, cm⁻¹: 22, 26, 46, 70, 79, 86, 138, 146, 161, 184, 201, 258, 281, 317, 343, 392, 449, 528, 565, 584, 611, 625, 694, 775, 794, 895, 928, 934, 952, 978, 1016, 1028, 1043, 1069, 1118, 1156, 1174, 1186, 1191, 1216, 1239, 1308, 1320, 1346, 1355, 1380, 1405, 1432, 1458, 1462, 1481, 1498, 1508, 1703, 1795, 1818, 3071, 3085, 3093, 3122, 3153, 3156, 3165, 3187, 3188, 3260
Zero-point energy: 474.0 kJ/mol
Entropy at 298.15 K (vibrations below 60 cm^-1 counted as 60): 518.2 J/(mol K)
Rotational constants (GHz): 1.087, 0.378, 0.355